# Computed bonds broken and formed (gas phase, 298.15 K, bond dissociation enthalpies in kJ/mol, from a machine-learned potential, ±3 kJ/mol)

C#Cc1ccccc1OC(=O)C1(C#N)CCC1 + Cl -> C#Cc1ccccc1OC(=O)C1(C#N)CCC1Cl + [H][H]; broken C-H in C#Cc1ccccc1OC(=O)C1(C#N)CCC1 425, Cl-H in Cl 431; formed C-Cl in C#Cc1ccccc1OC(=O)C1(C#N)CCC1Cl 358, H-H in [H][H] 435; ΔH 856 - 793 = 63 kJ/mol